Calculated forces (±0.00018 hartree/bohr), one bond to hydrogen stretched or pressed. Atoms in the order of the SMILES, hydrogens last

molecule,bond,relaxed length (bohr),length (bohr),"force on H, away from its neighbour (hartree/bohr)",energy above the relaxed shape (hartree)
O=C(Br)C1CC1,C6–H11,2.038,1.876,0.0763,0.0057